Calculated conformers of CCc1cc(C(=O)Nc2ccccn2)ccc1N (isolated molecules, atoms numbered as in the SMILES, hydrogens last, from a machine-learned potential, ±0.1 kcal/mol)

conformer	shape	ΔE (kcal/mol)
1	C1-C2-C3-C4 102°; C4-C5-C6-O7 20°; C5-C6-N8-C9 -178°; C6-N8-C9-C10 4°; C16-C17-N18-H32 23°	0.00
2	C1-C2-C3-C4 -101°; C4-C5-C6-O7 19°; C5-C6-N8-C9 -179°; C6-N8-C9-C10 5°; C16-C17-N18-H32 -23°	0.04
3	C1-C2-C3-C4 -1°; C4-C5-C6-O7 -19°; C5-C6-N8-C9 179°; C6-N8-C9-C10 -5°; C16-C17-N18-H32 -154°	0.08
4	C1-C2-C3-C4 -102°; C4-C5-C6-O7 -159°; C5-C6-N8-C9 -180°; C6-N8-C9-C10 6°; C16-C17-N18-H32 -24°	0.11
5	C1-C2-C3-C4 -1°; C4-C5-C6-O7 -160°; C5-C6-N8-C9 -178°; C6-N8-C9-C10 3°; C16-C17-N18-H32 -154°	0.25